Tautomeric equilibria, calculated (isolated molecules, 298.15 K, ±1.4 to 3 kJ/mol)

| tautomer A | tautomer B | ΔH (A to B) (kJ/mol) | ΔG (A to B) (kJ/mol) | B at equilibrium (%) |
| --- | --- | --- | --- | --- |
| Clc1n[nH]c(C=Nc2cccc3cncnc23)n1 | Clc1nc(C=Nc2cccc3cncnc23)n[nH]1 | 18 | 17 | <1 |
| ClC1=NC(=CNc2cccc3cncnc23)N=N1 | Clc1nc(C=Nc2cccc3cncnc23)n[nH]1 | -20 | -21 | >99 |
| ClC1=NC(C=Nc2cccc3cncnc23)N=N1 | Clc1nc(C=Nc2cccc3cncnc23)n[nH]1 | -122 | -121 | >99 |
| Clc1nnc(C=Nc2cccc3cncnc23)[nH]1 | Clc1nc(C=Nc2cccc3cncnc23)n[nH]1 | -4 | -5 | 86 |
| C=C(O)OCN=CCCO | CC(=O)OCN=CCCO | -117 | -119 | >99 |
| CNC(O)C(=N)C#N | CNC(=O)C(N)C#N | -104 | -106 | >99 |
| CN=C(O)C(N)C#N | CNC(=O)C(N)C#N | -58 | -60 | >99 |
| CNC(O)=C(N)C#N | CNC(=O)C(N)C#N | -45 | -47 | >99 |
| COC(O)=C1CCCC(c2ccccc2)O1 | COC(=O)C1CCCC(c2ccccc2)O1 | -110 | -111 | >99 |
| CC(O)=Nc1cc(-c2ccc(C)cc2)on1 | CC(=O)Nc1cc(-c2ccc(C)cc2)on1 | -26 | -31 | >99 |
| C=C(O)Nc1cc(-c2ccc(C)cc2)on1 | CC(=O)Nc1cc(-c2ccc(C)cc2)on1 | -99 | -102 | >99 |
| CC(=O)N=c1cc(-c2ccc(C)cc2)o[nH]1 | CC(=O)Nc1cc(-c2ccc(C)cc2)on1 | -65 | -66 | >99 |
| C=C(O)N=c1cc(-c2ccc(C)cc2)o[nH]1 | CC(=O)Nc1cc(-c2ccc(C)cc2)on1 | -166 | -170 | >99 |
| COC(O)=NCS | COC(=O)NCS | -81 | -84 | >99 |
| COC(O)=C1CCCC(C(C)=O)C1 | COC(=O)C1CCCC(C(C)=O)C1 | -115 | -112 | >99 |
| COC(O)=C1CCCC(=C(C)O)C1 | COC(=O)C1CCCC(C(C)=O)C1 | -164 | -163 | >99 |
| C=C(O)C1CCCC(=C(O)OC)C1 | COC(=O)C1CCCC(C(C)=O)C1 | -163 | -168 | >99 |
| C=C(O)C1CCCC(C(=O)OC)C1 | COC(=O)C1CCCC(C(C)=O)C1 | -48 | -50 | >99 |
| CC(=O)N=c1ccc2ccccc2[nH]1 | CC(=O)Nc1ccc2ccccc2n1 | -19 | -21 | >99 |
| C=C(O)Nc1ccc2ccccc2n1 | CC(=O)Nc1ccc2ccccc2n1 | -83 | -87 | >99 |
| CC(O)=Nc1ccc2ccccc2n1 | CC(=O)Nc1ccc2ccccc2n1 | -22 | -25 | >99 |
| C=C(O)N=c1ccc2ccccc2[nH]1 | CC(=O)Nc1ccc2ccccc2n1 | -122 | -126 | >99 |